Enthalpies of isomers, computed (gas phase, 298.15 K, from a machine-learned potential, ±0.2 kcal/mol)

C11H19N

isomer                         ΔH relative to the lowest isomer listed (kcal/mol)
CC(C)(C)[C@@H]1CCCC[C@@H]1C#N  0.0
CC(C)(C)[C@@H]1CCCC[C@H]1C#N   1.9

C7H11N3O2

isomer                 ΔH relative to the lowest isomer listed (kcal/mol)
CO/C(CC#N)=N/CNC(C)=O  0.0
CO/C(CC#N)=N\CNC(C)=O  6.7

C8H14O2Si

isomer                          ΔH relative to the lowest isomer listed (kcal/mol)
C=CO[C@@H]([SiH3])/C=C/CC(C)=O  0.0
C=CO[C@@H]([SiH3])/C=C\CC(C)=O  0.6

C10H10F3NO3

isomer                          ΔH relative to the lowest isomer listed (kcal/mol)
COc1ccc(/C(COC(F)(F)F)=N/O)cc1  0.0
COc1ccc(/C(COC(F)(F)F)=N\O)cc1  0.3